Calculated bond lengths and angles of C=CC[C@@H](O)[C@@H](O)CCC(=O)O (isolated molecules, atoms numbered as in the SMILES, hydrogens last)

bond     length (Å)
C1=C2    1.332
C2-C3    1.497
C3-C4    1.518
C4-O5    1.420
C4-C6    1.531
C6-O7    1.421
C6-C8    1.526
C8-C9    1.526
C9-C10   1.500
C10=O11  1.210
C10-O12  1.342
C1-H13   1.083
C1-H14   1.080
C2-H15   1.083
C3-H16   1.093
C3-H17   1.093
C4-H18   1.096
O5-H19   0.964
C6-H20   1.097
O7-H21   0.965
C8-H22   1.092
C8-H23   1.090
C9-H24   1.090
C9-H25   1.091
O12-H26  0.966

angle        value (degrees)
C1-C2-C3     124.1
C2-C3-C4     112.0
C3-C4-O5     107.9
C3-C4-C6     114.0
O5-C4-C6     110.8
C4-C6-O7     105.2
C4-C6-C8     116.1
O7-C6-C8     113.1
C6-C8-C9     117.3
C8-C9-C10    113.7
C9-C10-O11   126.2
C9-C10-O12   111.9
O11-C10-O12  121.8